**Calculated conformers (gas phase, atoms numbered as in the SMILES, hydrogens last, ±0.004 eV)**

CN(C)[C@H]1[C@H]2CC[C@H](Cc3ccc(Br)c([N+](=O)[O-])c3CN)[C@H]21

conformer	shape	energy above the lowest (eV)
1	C1-N2-C4-C5 83°; C7-C8-C9-C10 -177°; C8-C9-C10-C11 -75°; C13-C15-N16-O17 72°; C15-C19-C20-N21 -99°	0.000
2	C1-N2-C4-C5 82°; C7-C8-C9-C10 175°; C8-C9-C10-C11 96°; C13-C15-N16-O17 109°; C15-C19-C20-N21 97°	0.007
3	C1-N2-C4-C5 83°; C7-C8-C9-C10 64°; C8-C9-C10-C11 -94°; C13-C15-N16-O17 72°; C15-C19-C20-N21 -98°	0.054
4	C1-N2-C4-C5 83°; C7-C8-C9-C10 178°; C8-C9-C10-C11 -70°; C13-C15-N16-O17 -109°; C15-C19-C20-N21 -99°	0.068
5	C1-N2-C4-C5 -155°; C7-C8-C9-C10 62°; C8-C9-C10-C11 -96°; C13-C15-N16-O17 -108°; C15-C19-C20-N21 -90°	0.070

CN(C)[C@H]1[C@H]2CC[C@@H](Cc3ccc(Br)c([N+](=O)[O-])c3CN)[C@H]21

conformer	shape	energy above the lowest (eV)
1	C1-N2-C4-C5 -167°; C7-C8-C9-C10 -58°; C8-C9-C10-C11 -71°; C13-C15-N16-O17 -109°; C15-C19-C20-N21 -100°	0.000
2	C1-N2-C4-C5 -166°; C7-C8-C9-C10 -67°; C8-C9-C10-C11 97°; C13-C15-N16-O17 -108°; C15-C19-C20-N21 -91°	0.017
3	C1-N2-C4-C5 -167°; C7-C8-C9-C10 -161°; C8-C9-C10-C11 84°; C13-C15-N16-O17 -73°; C15-C19-C20-N21 93°	0.046
4	C1-N2-C4-C5 -166°; C7-C8-C9-C10 177°; C8-C9-C10-C11 22°; C13-C15-N16-O17 -73°; C15-C19-C20-N21 100°	0.049
5	C1-N2-C4-C5 -167°; C7-C8-C9-C10 -175°; C8-C9-C10-C11 10°; C13-C15-N16-O17 -107°; C15-C19-C20-N21 -90°	0.064

CN(C)[C@H]1[C@H]2CNCC[C@H]2[C@@H]2OCOC[C@@H]21

conformer	shape	energy above the lowest (eV)
1	C1-N2-C4-C5 65°	0.000
2	C1-N2-C4-C5 60°	0.130
3	C1-N2-C4-C5 143°	0.138
4	C1-N2-C4-C5 -171°	0.216
5	C1-N2-C4-C5 66°	0.218

CN(C)[C@H]1[C@H]2CNCC[C@@H]2[C@@H]2OCOC[C@@H]21

conformer	shape	energy above the lowest (eV)
1	C1-N2-C4-C5 -68°; C4 on C5 equatorial; C11 on C10 equatorial; C10 on C11 equatorial; C4 on C16 axial	0.000
2	C1-N2-C4-C5 -168°; C4 on C5 equatorial; C11 on C10 equatorial; C10 on C11 equatorial; C4 on C16 axial	0.044
3	C1-N2-C4-C5 76°	0.203
4	C1-N2-C4-C5 -56°	0.274
5	C1-N2-C4-C5 172°	0.297

CN(C)[C@H]1C[C@](Br)(/N=C\N2CCCC2)C[C@H]1F

conformer	shape	energy above the lowest (eV)
1	C1-N2-C4-C5 -172°; C5-C6-N8-C9 -180°; N8-C9-N10-C11 -172°	0.000
2	C1-N2-C4-C5 -174°; C5-C6-N8-C9 -169°; N8-C9-N10-C11 -6°	0.002
3	C1-N2-C4-C5 65°; C5-C6-N8-C9 174°; N8-C9-N10-C11 -177°	0.002
4	C1-N2-C4-C5 -174°; C5-C6-N8-C9 62°; N8-C9-N10-C11 -180°	0.045

CN(C)[C@H]1C[C@H](C(=O)Nc2cncnn2)CO1

conformer	shape	energy above the lowest (eV)
1	C1-N2-C4-C5 167°; C5-C6-C7-O8 103°; C6-C7-N9-C10 176°; C7-N9-C10-C11 5°; hydrogen bond N9-H···O17 2.03 Å	0.000
2	C1-N2-C4-C5 67°; C5-C6-C7-O8 105°; C6-C7-N9-C10 178°; C7-N9-C10-C11 0°; hydrogen bond N9-H···O17 2.03 Å	0.025
3	C1-N2-C4-C5 -60°; C5-C6-C7-O8 -45°; C6-C7-N9-C10 178°; C7-N9-C10-C11 0°	0.051
4	C1-N2-C4-C5 -61°; C5-C6-C7-O8 -117°; C6-C7-N9-C10 -178°; C7-N9-C10-C11 -5°	0.097
5	C1-N2-C4-C5 71°; C5-C6-C7-O8 -28°; C6-C7-N9-C10 176°; C7-N9-C10-C11 1°	0.098